## Geometry (computed, gas phase, Å, at the energy minimum)

46
C15H26N2O2Si
H -1.825 2.194 1.437
C 0.837 0.111 -2.574
C -1.959 -0.831 -1.997
O 2.768 -0.972 0.078
H -1.782 1.639 -0.224
H 0.142 4.353 0.659
H -3.341 -1.224 2.538
H 0.372 -1.401 2.349
H 1.905 0.048 -2.358
H 0.288 -3.009 -2.700
H -1.908 -0.362 3.040
H 0.539 1.156 -2.494
H 0.409 -2.568 1.045
H -1.625 -2.794 2.306
H -0.295 -3.427 -1.090
H 0.917 2.631 1.590
H -2.021 -2.297 0.679
H 1.374 -2.893 -1.314
H 1.425 2.965 -0.934
C 3.463 1.179 0.281
Si -0.179 -0.952 -1.425
C -0.085 -1.656 1.386
H -3.073 -0.231 0.231
C 0.835 1.950 0.729
C 1.686 -0.187 0.396
N -0.118 3.972 -0.248
H -3.639 0.820 1.493
H -1.110 3.783 -0.213
H 4.891 -1.569 -0.465
H -0.125 0.685 2.122
C -2.404 -0.800 2.169
H 0.680 -0.218 -3.604
H -2.367 0.176 -1.907
C -1.669 1.310 0.811
C 3.820 -0.105 0.024
C -0.237 0.858 1.046
O 5.022 -0.652 -0.209
C 0.346 -2.738 -1.644
C -1.564 -1.953 1.612
C 2.047 1.099 0.536
H -1.969 -1.094 -3.058
H 4.131 2.020 0.308
C -2.760 0.277 1.142
C 0.230 -0.508 0.410
N 0.553 2.737 -0.477
H -2.625 -1.524 -1.484

Structure: C[Si](C)(C)[C@]12CCCCC[C@@H]1[C@H](NN)c1cc(O)oc12

46
C15H26N2O2Si
C -1.383 -2.333 -0.047
H 0.061 -1.389 -4.874
O 0.236 -0.552 -2.767
H 3.730 1.065 0.831
H 0.137 2.083 0.159
C -1.705 1.181 -0.322
H -1.127 1.952 2.190
H 1.397 -3.856 -0.530
H 2.613 -0.164 -0.914
H 0.007 -1.731 2.804
C -0.492 1.102 1.933
C -1.328 0.626 -1.668
H -3.572 2.072 -1.712
C 2.021 0.529 -0.311
C 2.713 0.724 1.036
H 1.081 0.194 3.119
H -4.210 2.433 -0.251
H -2.111 -1.780 0.550
H 1.821 2.648 1.475
H 2.602 -2.575 -0.432
H 2.794 1.979 2.757
H -1.591 3.156 -0.750
H 2.816 -0.238 1.546
H -1.049 0.209 2.229
O -0.732 -0.848 -4.825
H 0.647 1.803 3.613
C -0.342 1.131 0.423
H -1.645 -2.202 -1.097
H 1.450 -2.598 -1.769
C 0.564 0.045 -0.256
C 0.822 1.181 2.734
C -0.098 0.086 -1.594
C 1.567 -2.791 -0.703
H -1.492 -3.391 0.201
N -2.234 2.540 -0.267
H 1.718 -1.971 2.432
Si 0.367 -1.782 0.319
N -3.495 2.698 -0.915
H -2.446 0.543 0.172
C 2.054 1.717 1.999
H 0.574 -3.287 2.211
C -1.847 0.318 -2.978
C -0.844 -0.375 -3.576
C 0.704 -2.206 2.114
H 2.027 1.484 -0.848
H -2.782 0.572 -3.443

Structure: C[Si](C)(C)[C@]12CCCCC[C@@H]1[C@@H](NN)c1cc(O)oc12

26
C9H14O3
C 1.464 1.099 -1.990
H -0.163 0.698 2.427
C 0.632 1.124 0.460
O 1.879 -0.678 -0.496
C 1.375 0.413 -0.644
C 0.240 0.165 1.562
H 0.699 0.642 -2.631
H -1.184 -4.110 2.029
C -2.603 -2.409 1.985
H -3.064 -2.686 2.919
H -0.239 1.617 0.031
O 1.247 2.481 -1.854
C -1.495 -3.248 1.461
H -3.236 -1.920 1.260
H 1.101 -0.404 1.915
H 2.445 0.884 -2.425
C -0.807 -0.822 1.097
H 0.468 2.733 -3.756
H 1.076 4.184 -2.926
O -1.317 -0.742 -0.003
C 1.255 3.128 -3.107
H -1.390 -3.315 0.389
H 2.219 3.005 -3.608
H 1.282 1.918 0.831
C -1.183 -1.890 2.054
H -0.702 -1.866 3.020

Structure: COCC(=O)CCC(=O)C1CC1

24
C9H12O3
C 1.659 0.308 1.079
O 0.090 -0.751 2.557
H 2.397 -0.071 1.785
H 0.975 -0.202 -2.317
H -2.998 0.999 1.240
H 3.456 0.992 -0.887
C -2.254 0.204 1.263
C -2.148 -0.517 -1.226
H -2.691 -1.002 -2.026
O -1.362 -1.404 -0.415
C -2.523 -0.791 0.158
H -3.339 -1.480 0.336
C 1.419 0.373 -1.519
C 1.812 -0.359 -0.270
C 0.299 0.031 1.656
C -0.886 0.807 1.064
H 1.037 1.376 -1.404
H -1.665 0.422 -1.468
C 2.873 0.141 -1.208
H 1.785 1.385 0.963
H 1.633 -1.425 -0.269
O -0.698 1.850 0.478
H -2.281 -0.304 2.225
H 3.412 -0.585 -1.796

Structure: O=C(CC1CC1)C(=O)C[C@H]1CO1